**Proton affinities, calculated (gas phase, 298.15 K, ±2 kJ/mol)**

CC(=O)OC=CB(O)O

| ion formed | atom | proton affinity (kJ/mol) |
| --- | --- | --- |
| CC(=[OH+])OC=CB(O)O | O | 822 |
| CC(=O)[OH+]C=CB(O)O | O | 787 |

NNC(=O)NC(N)=O

| ion formed | atom | proton affinity (kJ/mol) |
| --- | --- | --- |
| NNC(=O)NC(N)=[OH+] | O | 910 |
| NNC(=[OH+])NC(N)=O | O | 909 |
| NC(=O)NC(=O)N[NH3+] | N | 875 |

CC(N)(Oc1cc(C(=O)O)c(O)nn1)S(N)(=O)=O

| ion formed | atom | proton affinity (kJ/mol) |
| --- | --- | --- |
| CC(N)(Oc1cc(C(=O)O)c(O)n[nH+]1)S(N)(=O)=O | N | 938 |
| CC(N)(Oc1cc(C(=O)O)c(O)[nH+]n1)S(N)(=O)=O | N | 928 |
| CC([NH3+])(Oc1cc(C(=O)O)c(O)nn1)S(N)(=O)=O | N | 898 |
| CC(N)(Oc1cc(C(O)=[OH+])c(O)nn1)S(N)(=O)=O | O | 812 |
| CC(N)(Oc1cc(C(=O)[OH2+])c(O)nn1)S(N)(=O)=O | O | 721 |

CC(=O)Nc1csc(C(=O)O)n1

| ion formed | atom | proton affinity (kJ/mol) |
| --- | --- | --- |
| CC(=O)Nc1csc(C(=O)O)[nH+]1 | N | 909 |
| CC(=[OH+])Nc1csc(C(=O)O)n1 | O | 899 |
| CC(=O)Nc1csc(C(O)=[OH+])n1 | O | 838 |
| CC(=O)Nc1csc(C(=O)[OH2+])n1 | O | 749 |

C=Cc1cc2cccc(C(C)=O)c2[nH]1

| ion formed | atom | proton affinity (kJ/mol) |
| --- | --- | --- |
| C=Cc1cc2cccc(C(C)=[OH+])c2[nH]1 | O | 881 |

COc1cnc[nH]1

| ion formed | atom | proton affinity (kJ/mol) |
| --- | --- | --- |
| COc1c[nH+]c[nH]1 | N | 961 |
| C[OH+]c1cnc[nH]1 | O | 733 |

Nc1cccc(S(=O)(=O)NCO)c1

| ion formed | atom | proton affinity (kJ/mol) |
| --- | --- | --- |
| [NH3+]c1cccc(S(=O)(=O)NCO)c1 | N | 854 |
| Nc1cccc(S(=O)(=[OH+])NCO)c1 | O | 841 |
| Nc1cccc(S(=O)(=O)NC[OH2+])c1 | O | 827 |